**Computed reaction enthalpies from bond strengths (gas phase, 298.15 K, bond dissociation enthalpies in kJ/mol, from a machine-learned potential, ±2 kJ/mol)**

Nc1cccc(C(=O)OCCO)c1 + methane, C -> methylamine, CN + O=C(OCCO)c1ccccc1: ΔH 52 kJ/mol
  broken: N-C in Nc1cccc(C(=O)OCCO)c1 439, C-H in methane, C 438
  formed: N-C in methylamine, CN 352, C-H in O=C(OCCO)c1ccccc1 473